**Conformers, computed (gas phase, atoms numbered as in the SMILES, hydrogens last, machine-learned potential, ±0.1 kcal/mol)**

**COC(=O)COC(=O)[C@H](N)Cc1ccccc1**

conformer,shape,energy above the lowest (kcal/mol)
1,C1-O2-C3-O4 -1°; O2-C3-C5-O6 -168°; C3-C5-O6-C7 76°; C5-O6-C7-O8 -2°; O6-C7-C9-N10 -162°,0.00
2,C1-O2-C3-O4 -1°; O2-C3-C5-O6 -175°; C3-C5-O6-C7 79°; C5-O6-C7-O8 1°; O6-C7-C9-N10 -157°,0.00
3,C1-O2-C3-O4 -1°; O2-C3-C5-O6 -172°; C3-C5-O6-C7 73°; C5-O6-C7-O8 3°; O6-C7-C9-N10 6°,0.78
4,C1-O2-C3-O4 -3°; O2-C3-C5-O6 -14°; C3-C5-O6-C7 -70°; C5-O6-C7-O8 3°; O6-C7-C9-N10 -133°,1.43
5,C1-O2-C3-O4 0°; O2-C3-C5-O6 173°; C3-C5-O6-C7 -76°; C5-O6-C7-O8 1°; O6-C7-C9-N10 -138°,2.56

**COC(=O)COC(=O)[C@H](N)O**

conformer,shape,energy above the lowest (kcal/mol)
1,C1-O2-C3-O4 1°; O2-C3-C5-O6 180°; C3-C5-O6-C7 -71°; C5-O6-C7-O8 -7°; O6-C7-C9-N10 -69°; hydrogen bond O11-H···O8 2.09 Å,0.00
2,C1-O2-C3-O4 0°; O2-C3-C5-O6 179°; C3-C5-O6-C7 75°; C5-O6-C7-O8 16°; O6-C7-C9-N10 -153°; hydrogen bond O11-H···O4 2.21 Å,0.35
3,C1-O2-C3-O4 -2°; O2-C3-C5-O6 -8°; C3-C5-O6-C7 -72°; C5-O6-C7-O8 -2°; O6-C7-C9-N10 -91°; hydrogen bond O11-H···O8 2.24 Å,0.69
4,C1-O2-C3-O4 1°; O2-C3-C5-O6 176°; C3-C5-O6-C7 -73°; C5-O6-C7-O8 -12°; O6-C7-C9-N10 -88°,0.75

**COC(=O)COC(=O)[C@H](N)OC**

conformer,shape,energy above the lowest (kcal/mol)
1,C1-O2-C3-O4 -1°; O2-C3-C5-O6 -173°; C3-C5-O6-C7 74°; C5-O6-C7-O8 1°; O6-C7-C9-N10 -123°,0.00
2,C1-O2-C3-O4 -1°; O2-C3-C5-O6 -175°; C3-C5-O6-C7 73°; C5-O6-C7-O8 2°; O6-C7-C9-N10 43°,1.75

**COC(=O)COC(=O)[C@H](N)[N+](=O)[O-]**

conformer,shape,energy above the lowest (kcal/mol)
1,C1-O2-C3-O4 -3°; O2-C3-C5-O6 -12°; C3-C5-O6-C7 -71°; C5-O6-C7-O8 1°; O6-C7-C9-N10 -131°,0.00
2,C1-O2-C3-O4 -1°; O2-C3-C5-O6 177°; C3-C5-O6-C7 72°; C5-O6-C7-O8 9°; O6-C7-C9-N10 -155°,0.18
3,C1-O2-C3-O4 -3°; O2-C3-C5-O6 -6°; C3-C5-O6-C7 -72°; C5-O6-C7-O8 -7°; O6-C7-C9-N10 54°,0.22
4,C1-O2-C3-O4 0°; O2-C3-C5-O6 -180°; C3-C5-O6-C7 -75°; C5-O6-C7-O8 -4°; O6-C7-C9-N10 175°,1.28
5,C1-O2-C3-O4 -1°; O2-C3-C5-O6 -177°; C3-C5-O6-C7 72°; C5-O6-C7-O8 5°; O6-C7-C9-N10 1°,2.12

**CO[C@H](N)C(=O)OCBr**

conformer,shape,energy above the lowest (kcal/mol)
1,C1-O2-C3-N4 -174°; O2-C3-N4-H14 62°; O2-C3-C5-O6 -110°; C3-C5-O7-C8 -175°; C5-O7-C8-Br9 84°,0.00
2,C1-O2-C3-N4 -175°; O2-C3-N4-H14 57°; O2-C3-C5-O6 67°; C3-C5-O7-C8 178°; C5-O7-C8-Br9 -85°,0.09
3,C1-O2-C3-N4 -68°; O2-C3-N4-H14 -84°; O2-C3-C5-O6 104°; C3-C5-O7-C8 179°; C5-O7-C8-Br9 85°,0.79
4,C1-O2-C3-N4 -176°; O2-C3-N4-H14 -60°; O2-C3-C5-O6 56°; C3-C5-O7-C8 -177°; C5-O7-C8-Br9 84°,0.90
5,C1-O2-C3-N4 -166°; O2-C3-N4-H14 -60°; O2-C3-C5-O6 -99°; C3-C5-O7-C8 -178°; C5-O7-C8-Br9 180°,2.35

**CO[C@H](N)C(=O)OCC#N**

conformer,shape,energy above the lowest (kcal/mol)
1,C1-O2-C3-N4 -175°; O2-C3-N4-H15 -56°; O2-C3-C5-O6 -112°; C3-C5-O7-C8 -176°; C5-O7-C8-C9 77°,0.00
2,C1-O2-C3-N4 -178°; O2-C3-N4-H15 -59°; O2-C3-C5-O6 61°; C3-C5-O7-C8 179°; C5-O7-C8-C9 -78°,0.08
3,C1-O2-C3-N4 63°; O2-C3-N4-H15 49°; O2-C3-C5-O6 98°; C3-C5-O7-C8 173°; C5-O7-C8-C9 -75°,0.37
4,C1-O2-C3-N4 -165°; O2-C3-N4-H15 60°; O2-C3-C5-O6 -99°; C3-C5-O7-C8 -178°; C5-O7-C8-C9 -180°,0.50
5,C1-O2-C3-N4 -157°; O2-C3-N4-H15 -68°; O2-C3-C5-O6 89°; C3-C5-O7-C8 176°; C5-O7-C8-C9 -177°,0.59